# Isomers, computed (isolated molecules, 298.15 K)

## C15H16O (±0.03 eV)

isomer,enthalpy above the lowest of these (eV)
CO[C@@H](Cc1ccccc1)c1ccccc1,0.000
C=CO[C@@H](/C=C\C#CC)c1ccc(C)cc1,2.534

## C3H6O4 (±0.014 eV)

isomer,enthalpy above the lowest of these (eV)
O=C(O)CC(O)O,0.000
O=C(CO)OCO,0.673
C[C@@H](OO)C(=O)O,2.812
O=C(O)CCOO,2.916
CC(=O)OOCO,3.050
COC(=O)COO,3.394
CO[C@@H]1COOO1,6.407

## C13H22N2O4 (±0.013 eV)

isomer,enthalpy above the lowest of these (eV)
COCC(=O)N[C@@H]1C[C@H]1CN[C@@H]1OC[C@@H]2OCC[C@@H]21,0.000
COCC(=O)N[C@@H]1C[C@@H]1CN[C@@H]1OC[C@H]2OCC[C@@H]12,0.015
COCC(=O)N[C@@H]1C[C@H]1CN[C@@H]1OC[C@H]2OCC[C@H]12,0.686
COCC(=O)N[C@@H]1C[C@@H]1CN[C@H]1OC[C@@H]2OCC[C@H]21,0.751